Conformers (calculated, isolated molecules, atoms numbered as in the SMILES, hydrogens last, from a machine-learned potential, ±0.004 eV):

**CP(C)c1cccnc1NC(=O)CF**

conformer: shape, relative energy (eV)
- 1: C1-P2-C4-C5 63°; N8-C9-N10-C11 -127°; C9-N10-C11-O12 -11°; N10-C11-C13-F14 -8°, 0.000
- 2: C1-P2-C4-C5 0°; N8-C9-N10-C11 -14°; C9-N10-C11-O12 176°; N10-C11-C13-F14 -168°, 0.115
- 3: C1-P2-C4-C5 52°; N8-C9-N10-C11 0°; C9-N10-C11-O12 -180°; N10-C11-C13-F14 -180°, 0.116

**C=C[C@@H](OC(=O)CCC(C)=O)C(C)C**

- 1: C1-C2-C3-O4 121°; C2-C3-O4-C5 -128°; C3-O4-C5-O6 1°; O4-C5-C7-C8 163°; C5-C7-C8-C9 -64°, 0.000
- 2: C1-C2-C3-O4 -1°; C2-C3-O4-C5 -96°; C3-O4-C5-O6 0°; O4-C5-C7-C8 164°; C5-C7-C8-C9 -65°, 0.018
- 3: C1-C2-C3-O4 120°; C2-C3-O4-C5 -125°; C3-O4-C5-O6 -2°; O4-C5-C7-C8 -174°; C5-C7-C8-C9 66°, 0.037
- 4: C1-C2-C3-O4 129°; C2-C3-O4-C5 -81°; C3-O4-C5-O6 -3°; O4-C5-C7-C8 -158°; C5-C7-C8-C9 66°, 0.045
- 5: C1-C2-C3-O4 2°; C2-C3-O4-C5 -126°; C3-O4-C5-O6 -1°; O4-C5-C7-C8 176°; C5-C7-C8-C9 178°, 0.079